# Isomers of C5H10BrFO (calculated, gas phase, 298.15 K, ±0.4 kcal/mol)

| isomer | enthalpy above the lowest of these (kcal/mol) |
| --- | --- |
| OCCC[C@H](Br)CF | 0.0 |
| COCC[C@H](Br)CF | 8.6 |
| COCCC[C@H](F)Br | 8.9 |